## Effects of one substituent, calculated (gas phase, 298.15 K, from a machine-learned potential, ±0.02 eV)

### Bond dissociation enthalpy

substituent	molecule	product	bond dissociation enthalpy (eV)
cyclopropyl	O=Cc1cccc2ccc(C3CC3)cc12	O=Cc1cc[c]c2ccc(C3CC3)cc12 + [H]	4.897
methoxy	COc1ccc2cccc(C=O)c2c1	COc1ccc2[c]ccc(C=O)c2c1 + [H]	4.897
ethyl	CCc1ccc2cccc(C=O)c2c1	CCc1ccc2[c]ccc(C=O)c2c1 + [H]	4.897
acetamido	CC(=O)Nc1ccc2cccc(C=O)c2c1	CC(=O)Nc1ccc2[c]ccc(C=O)c2c1 + [H]	4.902
ethynyl	C#Cc1ccc2cccc(C=O)c2c1	C#Cc1ccc2[c]ccc(C=O)c2c1 + [H]	4.907
chloro	O=Cc1cccc2ccc(Cl)cc12	O=Cc1cc[c]c2ccc(Cl)cc12 + [H]	4.908
methoxycarbonyl	COC(=O)c1ccc2cccc(C=O)c2c1	COC(=O)c1ccc2[c]ccc(C=O)c2c1 + [H]	4.908
nitro	O=Cc1cccc2ccc([N+](=O)[O-])cc12	O=Cc1cc[c]c2ccc([N+](=O)[O-])cc12 + [H]	4.920

### Proton affinity

substituent	molecule	product	proton affinity (eV)
hydroxy	C#CN1CCN(O)CC1	C#CN1CC[NH+](O)CC1	9.240
methoxy	C#CN1CCN(OC)CC1	C#CN1CC[NH+](OC)CC1	9.378
vinyl	C#CN1CCN(C=C)CC1	C#CN1CC[NH+](C=C)CC1	9.397
methylthio	C#CN1CCN(SC)CC1	C#CN1CC[NH+](SC)CC1	9.402
H	C#CN1CCNCC1	C#CN1CC[NH2+]CC1	9.599
hydroxymethyl	C#CN1CCN(CO)CC1	C#CN1CC[NH+](CO)CC1	9.643
aminomethyl	C#CN1CCN(CN)CC1	C#CN1CC[NH+](CN)CC1	9.945
tert-butyl	C#CN1CCN(C(C)(C)C)CC1	C#CN1CC[NH+](C(C)(C)C)CC1	10.049